Calculated geometry and vibrations (gas phase, Å, at the energy minimum)

**CO[C@@H]1C[C@@H]2[C@@H](C(=O)O)C[C@H](Cl)CS[C@@H]2C1, C11H17ClO3S**

Frequencies (harmonic, cm-1): 29, 37, 65, 81, 90, 114, 131, 157, 200, 206, 235, 246, 266, 288, 349, 354, 383, 398, 473, 492, 505, 568, 597, 608, 628, 661, 668, 721, 756, 785, 848, 868, 890, 908, 947, 966, 992, 1002, 1016, 1034, 1039, 1100, 1117, 1132, 1147, 1159, 1168, 1180, 1187, 1203, 1222, 1228, 1256, 1263, 1266, 1280, 1292, 1304, 1306, 1319, 1336, 1348, 1362, 1370, 1385, 1403, 1407, 1432, 1448, 1480, 1481, 1488, 1501, 1506, 1518, 1805, 2969, 3000, 3022, 3028, 3031, 3033, 3054, 3056, 3062, 3074, 3084, 3090, 3111, 3117, 3122, 3141, 3764
Zero-point energy: 722.3 kJ/mol
Entropy at 298.15 K (vibrations below 60 cm^-1 counted as 60): 536.4 J/(mol K)
Rotational constants (GHz): 0.596, 0.310, 0.231

33
C11H17ClO3S
C -1.402 1.808 -3.766
O -1.922 0.792 -2.937
C -1.507 0.923 -1.598
C -0.030 0.652 -1.333
C -0.012 0.437 0.178
C 1.303 -0.121 0.700
C 2.401 0.892 0.472
O 2.265 2.089 0.444
O 3.605 0.300 0.344
C 1.301 -0.449 2.209
C 0.944 -1.883 2.580
Cl 2.109 -3.020 1.827
C -0.477 -2.320 2.275
S -1.024 -2.194 0.564
C -1.285 -0.406 0.450
C -2.212 -0.132 -0.754
H -1.655 2.799 -3.377
H -1.854 1.684 -4.746
H -0.316 1.735 -3.862
H -1.752 1.934 -1.242
H 0.634 1.455 -1.646
H 0.254 -0.271 -1.850
H -0.165 1.410 0.655
H 1.574 -1.024 0.151
H 4.250 1.014 0.255
H 0.607 0.220 2.725
H 2.292 -0.257 2.623
H 1.103 -2.001 3.651
H -1.161 -1.732 2.894
H -0.595 -3.367 2.551
H -1.753 -0.103 1.387
H -3.212 0.164 -0.448
H -2.310 -1.026 -1.374

**CO[C@@H]1C[C@@H]2[C@@H](C1)SC[C@@H](Cl)C[C@H]2C(=O)O, C11H17ClO3S**

Frequencies (harmonic, cm-1): 27, 37, 58, 83, 103, 115, 134, 141, 203, 210, 232, 254, 273, 302, 321, 349, 377, 387, 445, 494, 505, 530, 569, 623, 639, 671, 692, 732, 757, 805, 845, 889, 893, 922, 945, 948, 970, 997, 1027, 1059, 1081, 1087, 1121, 1123, 1131, 1156, 1157, 1184, 1185, 1192, 1205, 1232, 1248, 1255, 1267, 1272, 1296, 1307, 1317, 1331, 1336, 1346, 1353, 1363, 1388, 1392, 1400, 1425, 1456, 1479, 1482, 1490, 1494, 1504, 1518, 1816, 2995, 3001, 3004, 3035, 3041, 3048, 3049, 3055, 3055, 3071, 3073, 3117, 3120, 3120, 3121, 3142, 3758
Zero-point energy: 722.3 kJ/mol
Entropy at 298.15 K (vibrations below 60 cm^-1 counted as 60): 537.5 J/(mol K)
Rotational constants (GHz): 0.567, 0.293, 0.215

33
C11H17ClO3S
C -2.614 -3.017 -1.835
O -2.443 -1.898 -0.995
C -1.250 -1.973 -0.240
C -1.230 -0.788 0.735
C -0.264 0.217 0.104
C 0.823 -0.723 -0.413
C 0.017 -1.813 -1.114
S 2.096 -0.012 -1.475
C 3.011 0.858 -0.186
C 2.501 2.246 0.182
Cl 3.166 3.450 -0.975
C 0.991 2.429 0.215
C 0.233 1.350 1.012
C -0.977 1.974 1.662
O -1.732 2.740 1.125
O -1.151 1.553 2.933
H -2.620 -3.944 -1.252
H -3.570 -2.901 -2.336
H -1.824 -3.085 -2.588
H -1.236 -2.929 0.296
H -2.237 -0.399 0.874
H -0.848 -1.105 1.708
H -0.754 0.679 -0.758
H 1.341 -1.157 0.449
H -0.289 -1.459 -2.101
H 0.586 -2.732 -1.240
H 4.047 0.931 -0.512
H 2.993 0.224 0.703
H 2.935 2.519 1.143
H 0.787 3.414 0.632
H 0.619 2.443 -0.808
H 0.854 0.930 1.807
H -1.961 1.977 3.248

**CO[C@@H]1C[C@H]2[C@@H](C(=O)O)C[C@@H](Cl)CS[C@@H]2C1, C11H17ClO3S**

Frequencies (harmonic, cm-1): 27, 48, 66, 92, 100, 127, 137, 178, 191, 205, 212, 278, 290, 300, 311, 337, 358, 403, 439, 442, 496, 510, 558, 620, 645, 652, 738, 758, 791, 804, 831, 859, 882, 907, 926, 953, 974, 1004, 1016, 1054, 1076, 1086, 1119, 1131, 1138, 1151, 1162, 1181, 1187, 1201, 1211, 1219, 1247, 1258, 1270, 1278, 1290, 1300, 1313, 1335, 1342, 1345, 1356, 1366, 1392, 1397, 1403, 1424, 1465, 1480, 1482, 1496, 1498, 1502, 1517, 1814, 3000, 3010, 3027, 3039, 3048, 3053, 3056, 3058, 3062, 3065, 3089, 3111, 3115, 3123, 3129, 3142, 3768
Zero-point energy: 722.8 kJ/mol
Entropy at 298.15 K (vibrations below 60 cm^-1 counted as 60): 534.9 J/(mol K)
Rotational constants (GHz): 0.604, 0.282, 0.214

33
C11H17ClO3S
C 0.331 1.671 -3.902
O -0.631 1.084 -3.054
C -0.460 1.462 -1.700
C 0.676 0.674 -1.006
C -0.065 -0.440 -0.266
C 0.716 -1.272 0.771
C 2.120 -1.459 0.251
O 3.112 -0.932 0.679
O 2.141 -2.285 -0.818
C 0.742 -0.726 2.202
C -0.451 -1.186 3.036
Cl -0.034 -0.957 4.779
C -1.777 -0.472 2.824
S -2.479 -0.633 1.167
C -1.247 0.345 0.291
C -1.747 1.086 -0.943
H 1.349 1.385 -3.625
H 0.257 2.762 -3.878
H 0.128 1.319 -4.909
H -0.271 2.539 -1.656
H 1.208 1.311 -0.295
H 1.400 0.303 -1.730
H -0.455 -1.133 -1.016
H 0.259 -2.263 0.791
H 3.060 -2.323 -1.112
H 1.642 -1.100 2.687
H 0.822 0.362 2.223
H -0.589 -2.260 2.916
H -1.665 0.587 3.059
H -2.518 -0.887 3.505
H -0.878 1.079 1.012
H -2.323 0.413 -1.581
H -2.370 1.944 -0.701

**NC[C@@H]([SiH3])Cc1ccc(Cl)cc1, C9H14ClNSi**

Frequencies (harmonic, cm-1): 35, 56, 69, 123, 153, 163, 197, 198, 235, 284, 315, 360, 380, 406, 420, 453, 530, 612, 643, 644, 662, 729, 750, 813, 840, 847, 861, 894, 934, 944, 960, 966, 971, 992, 1024, 1037, 1065, 1092, 1116, 1119, 1139, 1197, 1206, 1238, 1240, 1310, 1319, 1342, 1350, 1373, 1428, 1440, 1493, 1518, 1531, 1620, 1646, 1655, 2239, 2241, 2252, 2978, 2990, 3046, 3065, 3097, 3171, 3180, 3208, 3210, 3496, 3582
Zero-point energy: 548.4 kJ/mol
Entropy at 298.15 K (vibrations below 60 cm^-1 counted as 60): 476.7 J/(mol K)
Rotational constants (GHz): 1.280, 0.359, 0.315

26
C9H14ClNSi
N -1.565 0.718 2.393
C -1.855 0.248 1.037
C -1.180 -1.094 0.761
Si -1.700 -1.737 -0.931
C 0.349 -1.058 0.975
C 1.065 -0.120 0.042
C 1.565 -0.561 -1.183
C 2.192 0.312 -2.065
C 2.322 1.647 -1.711
Cl 3.103 2.746 -2.800
C 1.844 2.115 -0.494
C 1.220 1.228 0.374
H -1.987 1.624 2.547
H -1.979 0.090 3.071
H -2.930 0.152 0.839
H -1.471 0.997 0.340
H -1.584 -1.822 1.477
H -3.136 -2.086 -0.889
H -0.925 -2.949 -1.273
H -1.497 -0.724 -1.986
H 0.545 -0.756 2.003
H 0.746 -2.066 0.846
H 1.471 -1.605 -1.454
H 2.580 -0.035 -3.011
H 1.965 3.157 -0.234
H 0.843 1.579 1.326